Calculated electron affinities of radicals (gas phase, 298.15 K, ±2 kJ/mol):

| radical | anion | electron affinity (kJ/mol) |
| --- | --- | --- |
| [NH]S(=O)(=O)Cc1cccc([N+](=O)[O-])n1 | [NH-]S(=O)(=O)Cc1cccc([N+](=O)[O-])n1 | 361 |
| NS(=O)(=O)[CH]c1cccc([N+](=O)[O-])n1 | NS(=O)(=O)[CH-]c1cccc([N+](=O)[O-])n1 | 293 |
| O=C1[CH]C(CO)CN1CO | O=C1[CH-]C(CO)CN1CO | 193 |
| [O]CC1CC(=O)N(CO)C1 | O=C1CC(C[O-])CN1CO | 233 |
| [O]CN1CC(CO)CC1=O | O=C1CC(CO)CN1C[O-] | 292 |
| [CH2]C(=O)C(N)C(=O)OCC(C)(C)C | [CH2-]C(=O)C(N)C(=O)OCC(C)(C)C | 225 |
| CC(=O)[C](N)C(=O)OCC(C)(C)C | CC(=O)[C-](N)C(=O)OCC(C)(C)C | 178 |
| CC(=O)C([NH])C(=O)OCC(C)(C)C | CC(=O)C([NH-])C(=O)OCC(C)(C)C | 163 |
| [S]CC=CCc1ccccc1 | [S-]CC=CCc1ccccc1 | 221 |
| C=CC(F)OC=C[S] | C=CC(F)OC=C[S-] | 222 |
| O=C[CH]O | O=C[CH-]O | 138 |
| [O]CC=O | O=CC[O-] | 227 |
| [CH2]C(=O)C(N)C(=O)NCN | [CH2-]C(=O)C(N)C(=O)NCN | 239 |
| CC(=O)[C](N)C(=O)NCN | CC(=O)[C-](N)C(=O)NCN | 200 |
| CC(=O)C(N)C(=O)[N]CN | CC(=O)C(N)C(=O)[N-]CN | 324 |
| CC(=O)C(N)C(=O)NC[NH] | CC(=O)C(N)C(=O)NC[NH-] | 149 |